Bond dissociation enthalpies of C=C(C)c1ccc(C)cc1 (computed, isolated molecules, 298.15 K, ±0.5 kcal/mol):

bond: radicals formed, bond dissociation enthalpy (kcal/mol)
- C-H: [CH2]C(=C)c1ccc(C)cc1 + [H] (hydrogen atom), 88.2
- C-H: [CH2]c1ccc(C(=C)C)cc1 + [H] (hydrogen atom), 88.5
- C-C: C=[C]c1ccc(C)cc1 + [CH3] (methyl radical), 93.5
- C-C: C=C(C)c1cc[c]cc1 + [CH3] (methyl radical), 103.5
- C-H: [CH]=C(C)c1ccc(C)cc1 + [H] (hydrogen atom), 111.6
- C-H: C=C(C)c1[c]cc(C)cc1 + [H] (hydrogen atom), 111.7
- C-H: C=C(C)c1c[c]c(C)cc1 + [H] (hydrogen atom), 112.4
- C-C: C=[C]C + Cc1cc[c]cc1, 112.9